Dissociation curves (calculated, isolated molecules, molecules kept rigid in the shapes that they have in contact, zero with the same shapes far apart, from a machine-learned potential, ±0.4 kJ/mol)

C#CCCF and benzene, c1ccccc1, C···C:

distance (Å)	interaction energy (kJ/mol)
3.20	-6.9
3.40	-14.5
3.60	-16.3
3.80	-15.3
4.00	-13.4
4.30	-10.2
4.60	-7.5
5.10	-4.4
5.60	-2.7
6.60	-1.1
7.60	-0.5
9.60	-0.1

CC(=O)NCBr and fluoromethane, CF, Br···H:

distance (Å)	interaction energy (kJ/mol)
2.69	-11.6
2.89	-22.1
3.09	-24.4
3.29	-23.0
3.49	-20.4
3.79	-16.1
4.09	-12.4
4.59	-8.1
5.09	-5.4
6.09	-2.7
7.09	-1.5
9.09	-0.6

O/N=C/F and furan, c1ccoc1, H···C:

distance (Å)	interaction energy (kJ/mol)
1.90	-7.3
2.10	-16.9
2.30	-19.0
2.50	-17.8
2.70	-15.5
3.00	-11.7
3.30	-8.5
3.80	-5.1
4.30	-3.1
5.30	-1.3
6.30	-0.7
8.30	-0.2

CC#CC and trimethylamine, CN(C)C, C···N:

distance (Å)	interaction energy (kJ/mol)
3.09	-6.8
3.29	-13.9
3.49	-15.5
3.69	-14.6
3.89	-12.6
4.19	-9.5
4.49	-6.9
4.99	-3.9
5.49	-2.3
6.49	-0.8
7.49	-0.4
9.49	-0.1

NC/C=C/CS and fluoromethane, CF, S···F:

distance (Å)	interaction energy (kJ/mol)
3.29	-14.7
3.49	-18.1
3.69	-18.9
3.89	-18.4
4.09	-17.5
4.39	-15.9
4.69	-14.3
5.19	-11.9
5.69	-9.4
6.69	-5.1
7.69	-2.6
9.69	-0.7

FC[C@@H]1C=CC1 and dimethyl ether, COC, C···O:

distance (Å)	interaction energy (kJ/mol)
2.99	-5.9
3.19	-13.2
3.39	-14.8
3.59	-13.9
3.79	-12.2
4.09	-9.3
4.39	-6.9
4.89	-4.2
5.39	-2.6
6.39	-1.1
7.39	-0.6
9.39	-0.2